Isomers, computed (isolated molecules, 298.15 K)

C8H13NO2 (±0.009 eV):

isomer	enthalpy above the lowest of these (eV)
C=C(CN)CO/C=C/C(C)=O	0.000
C=C(CN)CO/C=C\C(C)=O	0.092

C17H26FN3O (±0.014 eV):

isomer	enthalpy above the lowest of these (eV)
CN(C)c1cc(/C=N\O)ccc1CC[C@H](F)C1CCNCC1	0.000
CN(C)c1cc(/C=N/O)ccc1CC[C@H](F)C1CCNCC1	0.043

C6H11NO2 (±0.008 eV):

isomer	enthalpy above the lowest of these (eV)
COC[C@H]1N[C@H]1C(C)=O	0.000
COC[C@H]1N[C@@H]1C(C)=O	0.024

C7H9NO2 (±0.02 eV):

isomer	enthalpy above the lowest of these (eV)
N#CC[C@H]1CC[C@H](O)C1=O	0.000
COc1cccc(CO)n1	0.037
OCc1cncc(CO)c1	0.288
C#CCCC(=O)NC(C)=O	0.600
COCC(=O)/C=C/CC#N	1.264
C#C[C@H](C=O)CNC(C)=O	1.272
C#C[C@H]1C(=O)OC[C@@H]1CN	1.395
C#C/C(CC(=O)OC)=N\C	1.880
C=Cc1cnoc1OCC	2.023
O=[N+]([O-])C1=C[C@H]2CC[C@@H]1C2	3.082
C#CC[C@H]1C[N@]1OC(C)=O	3.650
O=[N+]([O-])C1=C[C@H](C2CC2)C1	4.728

C11H16N4 (±0.011 eV):

isomer	enthalpy above the lowest of these (eV)
C#C[C@]1(C(C)C)C[C@@H]1NCc1nc[nH]n1	0.000
C#C[C@]1(C(C)C)C[C@H]1NCc1nc[nH]n1	0.065

C16H29NO2SSi (±0.013 eV):

isomer	enthalpy above the lowest of these (eV)
C=C[C@H]1[C@H](C(C)(C)C)[C@@H](C=O)S[C@@H]1[Si](C)(C)CNC(C)=O	0.000
C=C[C@H]1[C@H](C(C)(C)C)[C@H](C=O)S[C@@H]1[Si](C)(C)CNC(C)=O	0.091
C=C[C@H]1[C@H](C(C)(C)C)[C@@H](C=O)S[C@H]1[Si](C)(C)CNC(C)=O	0.110
C=C[C@H]1[C@H](C(C)(C)C)[C@H](C=O)S[C@H]1[Si](C)(C)CNC(C)=O	0.297

C13H12N2O6S (±0.014 eV):

isomer	enthalpy above the lowest of these (eV)
COc1cc2cccc(/C=N/O)c2c(S(N)(=O)=O)c1C(=O)O	0.000
COc1cc2cccc(/C=N\O)c2c(S(N)(=O)=O)c1C(=O)O	0.014

C12H12OSi (±0.03 eV):

isomer	enthalpy above the lowest of these (eV)
[SiH3]c1ccc(Oc2ccccc2)cc1	0.000
[SiH3]c1cccc(Oc2ccccc2)c1	0.011